## Reaction enthalpies from bond strengths (calculated, gas phase, 298.15 K, bond dissociation enthalpies in kcal/mol, ±0.5 kcal/mol)

[C-]#[N+]CCOC + hydrogen chloride, Cl → [C-]#[N+]C(Cl)COC + hydrogen, [H][H]
Broken: C-H in [C-]#[N+]CCOC 94.6, Cl-H in hydrogen chloride, Cl 103.0
Formed: C-Cl in [C-]#[N+]C(Cl)COC 74.4, H-H in hydrogen, [H][H] 104.1
ΔH = 197.6 - 178.5 = 19.1 kcal/mol

CS(=O)CCBr + chloromethane, CCl → bromoethane, CCBr + CS(=O)CCl
Broken: C-C in CS(=O)CCBr 88.8, C-Cl in chloromethane, CCl 83.6
Formed: C-C in bromoethane, CCBr 90.3, C-Cl in CS(=O)CCl 81.5
ΔH = 172.4 - 171.8 = 0.6 kcal/mol

C=CCC(C)CC=C + water, O → C=CCC(C)O + propene, C=CC
Broken: C-C in C=CCC(C)CC=C 74.0, O-H in water, O 118.6
Formed: C-O in C=CCC(C)O 97.2, C-H in propene, C=CC 87.4
ΔH = 192.6 - 184.6 = 8.0 kcal/mol